**Computed isomers (isolated molecules, 298.15 K, ±0.2 kcal/mol)**

C10H10O2

isomer: enthalpy above the lowest of these (kcal/mol)
- c1cc([C@H]2CO2)ccc1[C@H]1CO1: 0.0
- c1cc([C@@H]2CO2)ccc1[C@H]1CO1: 0.0

C12H16FNO

- CO/C(CCF)=N\CCc1ccccc1: 3.6
- CO/C(CCF)=N/CCc1ccccc1: 0.0

C9H16FNO3S

- CC(=O)N[C@]1(F)CCCC[C@H]1S(C)(=O)=O: 0.8
- CC(=O)N[C@]1(F)CCCC[C@@H]1S(C)(=O)=O: 0.0

C2H4FNO3

- C[C@H](F)O[N+](=O)[O-]: 56.0
- O=[N+]([O-])COCF: 43.5
- O=[N+]([O-])[C@H](F)CO: 40.9
- O=C(O)[C@H](F)NO: 0.0

C9H13ClO2

- COC(=O)[C@H]1C=CCC[C@H]1CCl: 0.6
- COC(=O)[C@H]1C=CCC[C@@H]1CCl: 0.0

C15H24FN2PS

- CP(C)[C@H](Nc1cncs1)[C@H]1CC[C@H]2CCC[C@H](F)[C@H]21: 4.0
- CP(C)[C@H](Nc1cncs1)[C@H]1CC[C@@H]2CCC[C@@H](F)[C@@H]21: 2.3
- CP(C)[C@H](Nc1cncs1)[C@@H]1CC[C@H]2CCC[C@H](F)[C@H]21: 1.5
- CP(C)[C@H](Nc1cncs1)[C@H]1CC[C@@H]2CCC[C@H](F)[C@@H]21: 0.0

C7H14OS

- CSCO/C=C/C(C)C: 0.3
- CSCO/C=C\C(C)C: 0.0

C15H13NO

- NC(=O)c1cccc(/C=C\c2ccccc2)c1: 1.5
- NC(=O)c1cccc(/C=C/c2ccccc2)c1: 0.0